Proton affinities (computed, isolated molecules, 298.15 K, machine-learned potential, ±0.02 eV):

**C#CCCC(=O)Cc1ccc(OC)cc1**

{"ion_formed": "C#CCCC(=[OH+])Cc1ccc(OC)cc1", "atom": "O", "proton_affinity_ev": 9.085}
{"ion_formed": "C#CCCC(=O)Cc1ccc([OH+]C)cc1", "atom": "O", "proton_affinity_ev": 8.236}

**C=C(C)CC(=O)CCC**

{"ion_formed": "C=C(C)CC(=[OH+])CCC", "atom": "O", "proton_affinity_ev": 8.906}